Calculated isomers (gas phase, 298.15 K):

**C8H14O2 (±1.9 kJ/mol)**

isomer	relative enthalpy (kJ/mol)
C/C(=C\CC(=O)O)C(C)C	0.0
CC(=O)O/C=C\CC(C)C	32.3
O=CC[C@@H](CO)CC1CC1	148.3
C=C[C@@H](CO)C[C@@H](O)C=C	166.4
OCC/C=C(\CO)C1CC1	189.1
COC[C@@H]1C=C(CCO)C1	228.0

**C12H16O4S (±1.1 kJ/mol)**

isomer	relative enthalpy (kJ/mol)
O=S(=O)(O)O[C@@H]1CCC[C@@H]1Cc1ccccc1	0.0
O=S(=O)(O)O[C@@H]1CCC[C@H]1Cc1ccccc1	0.4

**C11H12N2O2 (±1 kJ/mol)**

isomer	relative enthalpy (kJ/mol)
N#Cc1ccc(C[C@@](N)(O)[C@@H]2CO2)cc1	0.0
N#Cc1ccc(C[C@@](N)(O)[C@H]2CO2)cc1	2.3

**C7H8BF3O2 (±2 kJ/mol)**

isomer	relative enthalpy (kJ/mol)
OB(O)[C@H]1C=C[C@@H](C(F)(F)F)C=C1	0.0
OB(O)/C=C/C=C/C=C/C(F)(F)F	58.9

**C5H13NO3S2 (±0.9 kJ/mol)**

isomer	relative enthalpy (kJ/mol)
C[S@@](=O)[C@@H](CN)CS(C)(=O)=O	0.0
C[S@@](=O)[C@H](CN)CS(C)(=O)=O	1.1

**C2H2F2O2 (±0.7 kJ/mol)**

isomer	relative enthalpy (kJ/mol)
[O-]/[O+]=C\C(F)F	0.0
[O-]/[O+]=C/C(F)F	3.3

**C11H17F3 (±1 kJ/mol)**

isomer	relative enthalpy (kJ/mol)
FC(F)(F)[C@@H]1CCCC[C@@H]2CCC[C@H]21	0.0
FC(F)(F)[C@@H]1CCCC[C@H]2CCC[C@@H]21	5.3
FC(F)(F)[C@@H]1CCCC[C@@H]2CCC[C@@H]21	5.5
FC(F)(F)[C@@H]1CCCC[C@H]2CCC[C@H]21	8.1

**C9H17NO (±0.9 kJ/mol)**

isomer	relative enthalpy (kJ/mol)
CN(C)[C@@H]1CC[C@@H]2CC[C@@H]2O1	0.0
CN(C)[C@@H]1CC[C@H]2CC[C@H]2O1	2.1
CN(C)[C@@H]1CC[C@H]2CC[C@@H]2O1	31.3
CN(C)[C@@H]1CC[C@@H]2CC[C@H]2O1	39.8